Electron affinities of radicals, computed (gas phase, 298.15 K, from a machine-learned potential, ±0.02 eV):

radical,anion,electron affinity (eV)
NCC1CC(C2CC2)CCC1C[O],NCC1CC(C2CC2)CCC1C[O-],2.187
C=Cc1ccncc1C([O])=O,C=Cc1ccncc1C(=O)[O-],3.861